# Reaction energies (computed, isolated molecules, 298.15 K, machine-learned potential, ±0.6 kcal/mol)

| reaction | reaction enthalpy (kcal/mol) | ΔG (kcal/mol) |
| --- | --- | --- |
| N#CCNC(=O)NC(S)Cl + Cl (hydrogen chloride) = N#CCNC(=O)NCS + ClCl (chlorine) | 26.3 | 26.1 |
| C=CCOC(F)(F)F = C#CCOC(F)(F)F + [H][H] (hydrogen) | 44.1 | 35.0 |
| Cc1nc(C(N)Cl)c(N)o1 + Cl (hydrogen chloride) = Cc1nc(CN)c(N)o1 + ClCl (chlorine) | 33.2 | 33.0 |
| ClC1CC=CC=CC1 = C1=CC=CCC=C1 + Cl (hydrogen chloride) | 8.6 | -1.4 |